Molecules relaxed and distorted, calculated positions (Å). Atoms in the order of the SMILES, hydrogens last

[SiH3]CC(=S)c1cccs1

Relaxed:
atom x y z
Si1 -0.10 -0.12 -2.63
C2 -0.98 0.88 -1.30
C3 -1.38 0.02 -0.14
S4 -2.84 -0.72 -0.09
C5 -0.39 -0.17 0.91
C6 0.88 0.37 1.00
C7 1.57 -0.04 2.16
C8 0.81 -0.88 2.94
S9 -0.73 -1.17 2.27
H10 -0.98 -1.21 -3.09
H11 1.15 -0.69 -2.08
H12 0.24 0.77 -3.75
H13 -0.34 1.70 -0.99
H14 -1.88 1.30 -1.76
H15 1.30 1.02 0.25
H16 2.57 0.26 2.41
H17 1.09 -1.33 3.87

1.02 eV higher:
atom x y z
Si1 -0.10 -0.12 -2.63
C2 -0.98 0.88 -1.30
C3 -1.38 0.02 -0.14
S4 -2.66 -0.63 -0.09
C5 -0.39 -0.17 0.91
C6 0.88 0.37 1.00
C7 1.57 -0.04 2.16
C8 0.81 -0.88 2.94
S9 -0.73 -1.17 2.27
H10 -0.98 -1.21 -3.09
H11 1.15 -0.69 -2.08
H12 0.24 0.77 -3.75
H13 -0.34 1.70 -0.99
H14 -1.88 1.30 -1.76
H15 1.30 1.02 0.25
H16 2.57 0.26 2.41
H17 1.09 -1.33 3.87

CN(C)CN(C)/C=C\P(C)C

Relaxed:
atom x y z
C1 -1.07 -2.48 -0.47
N2 -0.41 -2.13 -1.72
C3 -0.21 -3.31 -2.54
C4 0.85 -1.46 -1.49
N5 0.70 -0.18 -0.85
C6 -0.05 0.82 -1.58
C7 0.93 -0.07 0.49
C8 0.63 0.91 1.38
P9 -0.28 2.46 1.21
C10 0.97 3.61 1.91
C11 -1.35 2.31 2.70
H12 -0.47 -3.18 0.13
H13 -1.24 -1.58 0.12
H14 -2.03 -2.94 -0.69
H15 -1.17 -3.77 -2.77
H16 0.27 -3.03 -3.48
H17 0.42 -4.06 -2.04
H18 1.53 -2.06 -0.87
H19 1.32 -1.32 -2.47
H20 0.38 1.81 -1.42
H21 -0.02 0.57 -2.64
H22 -1.10 0.87 -1.27
H23 1.47 -0.93 0.87
H24 1.01 0.71 2.38
H25 1.78 3.75 1.20
H26 0.51 4.58 2.09
H27 1.38 3.23 2.84
H28 -2.12 1.56 2.52
H29 -1.84 3.27 2.89
H30 -0.78 2.02 3.58

0.96 eV higher:
atom x y z
C1 -1.07 -2.48 -0.47
N2 -0.41 -2.13 -1.72
C3 -0.21 -3.31 -2.54
C4 0.85 -1.46 -1.49
N5 0.70 -0.18 -0.85
C6 -0.05 0.82 -1.58
C7 0.93 -0.07 0.49
C8 0.63 0.91 1.38
P9 -0.28 2.46 1.21
C10 0.97 3.61 1.91
C11 -1.35 2.31 2.70
H12 -0.47 -3.18 0.13
H13 -1.24 -1.58 0.12
H14 -2.03 -2.94 -0.69
H15 -1.17 -3.77 -2.77
H16 0.27 -3.03 -3.48
H17 0.42 -4.06 -2.04
H18 1.53 -2.06 -0.87
H19 1.32 -1.32 -2.47
H20 0.38 1.81 -1.42
H21 -0.02 0.57 -2.64
H22 -1.10 0.87 -1.27
H23 1.47 -0.93 0.87
H24 1.01 0.71 2.38
H25 1.78 3.75 1.20
H26 0.51 4.58 2.09
H27 1.38 3.23 2.84
H28 -2.12 1.56 2.52
H29 -1.84 3.27 2.89
H30 -0.60 1.94 3.84

C=C[C@H](CCO)O/C=C\B(O)O

0.28 eV higher:
atom x y z
C1 2.99 0.62 -1.73
C2 1.89 1.12 -1.07
C3 0.63 0.25 -1.02
C4 -0.52 0.94 -1.74
C5 -1.84 0.20 -1.65
O6 -2.46 0.51 -0.41
O7 0.23 0.09 0.35
C8 1.03 -0.69 1.11
C9 0.62 -1.16 2.29
B10 -0.80 -0.95 2.90
O11 -1.02 -1.44 4.16
O12 -1.83 -0.33 2.27
H13 3.88 1.23 -1.79
H14 3.03 -0.36 -2.19
H15 1.87 2.02 -0.64
H16 0.79 -0.74 -1.45
H17 -0.65 1.94 -1.33
H18 -0.23 1.04 -2.79
H19 -2.48 0.52 -2.47
H20 -1.68 -0.88 -1.75
H21 -3.29 0.04 -0.36
H22 2.02 -0.87 0.71
H23 1.35 -1.74 2.84
H24 -1.92 -1.27 4.43
H25 -1.63 -0.01 1.38

Relaxed:
atom x y z
C1 2.99 0.62 -1.73
C2 1.90 1.05 -1.11
C3 0.63 0.25 -1.02
C4 -0.52 0.94 -1.74
C5 -1.84 0.20 -1.65
O6 -2.46 0.51 -0.41
O7 0.23 0.09 0.35
C8 1.03 -0.69 1.11
C9 0.62 -1.16 2.29
B10 -0.80 -0.95 2.90
O11 -1.02 -1.44 4.16
O12 -1.83 -0.33 2.27
H13 3.88 1.23 -1.79
H14 3.03 -0.36 -2.19
H15 1.87 2.02 -0.64
H16 0.79 -0.74 -1.45
H17 -0.65 1.94 -1.33
H18 -0.23 1.04 -2.79
H19 -2.48 0.52 -2.47
H20 -1.68 -0.88 -1.75
H21 -3.29 0.04 -0.36
H22 2.02 -0.87 0.71
H23 1.35 -1.74 2.84
H24 -1.92 -1.27 4.43
H25 -1.63 -0.01 1.38

C#CCC(=N)c1ccc(C#N)cc1

5.24 eV higher:
atom x y z
C1 2.47 -1.33 -4.01
C2 2.01 -0.84 -2.90
C3 1.70 -0.40 -1.47
C4 0.28 -0.40 -1.36
N5 -0.82 -0.88 -2.23
C6 -0.16 0.01 -0.05
C7 0.56 0.53 1.00
C8 0.06 0.95 2.33
C9 -1.29 0.98 2.50
C10 -1.80 1.29 3.78
N11 -2.25 1.63 4.78
C12 -2.19 0.49 1.65
C13 -1.68 0.00 0.41
H14 2.79 -1.67 -4.91
H15 2.03 0.59 -1.50
H16 2.18 -1.06 -0.78
H17 -0.33 -1.17 -2.85
H18 1.62 0.48 0.86
H19 0.71 1.29 3.05
H20 -3.12 0.40 1.82
H21 -2.50 -0.39 -0.45

Relaxed:
atom x y z
C1 2.36 -1.29 -3.91
C2 2.08 -0.90 -2.80
C3 1.68 -0.45 -1.48
C4 0.18 -0.47 -1.27
N5 -0.67 -0.87 -2.13
C6 -0.32 -0.01 0.06
C7 0.54 0.44 1.06
C8 0.05 0.87 2.28
C9 -1.32 0.86 2.51
C10 -1.83 1.30 3.78
N11 -2.24 1.66 4.80
C12 -2.20 0.41 1.52
C13 -1.70 -0.02 0.31
H14 2.64 -1.62 -4.88
H15 2.05 0.57 -1.33
H16 2.16 -1.06 -0.72
H17 -0.19 -1.15 -2.99
H18 1.61 0.46 0.89
H19 0.72 1.22 3.05
H20 -3.26 0.40 1.71
H21 -2.36 -0.37 -0.47

S=C(CBr)OCS

0.31 eV higher:
atom x y z
S1 -0.60 1.80 -0.36
C2 -0.66 0.22 -0.01
C3 -1.98 -0.49 0.15
Br4 -2.23 -0.88 2.09
O5 0.36 -0.59 0.27
C6 1.67 -0.02 0.18
S7 2.34 -0.05 -1.43
H8 -2.82 0.02 -0.12
H9 -1.93 -1.52 -0.29
H10 1.69 0.95 0.72
H11 2.29 -0.75 0.77
H12 1.72 1.13 -1.81

Relaxed:
atom x y z
S1 -0.58 1.80 -0.43
C2 -0.66 0.24 0.02
C3 -1.95 -0.50 0.18
Br4 -2.28 -0.85 2.07
O5 0.36 -0.57 0.28
C6 1.69 -0.05 0.21
S7 2.36 -0.02 -1.46
H8 -2.78 0.10 -0.18
H9 -1.91 -1.47 -0.30
H10 1.70 0.95 0.64
H11 2.29 -0.74 0.79
H12 1.76 1.12 -1.82

C=C[C@H](C#N)OC(=O)COC(F)(F)F

4.00 eV higher:
atom x y z
C1 -0.52 0.30 3.43
C2 -0.61 -0.37 2.33
C3 0.67 -0.62 1.34
C4 1.90 0.09 1.85
N5 2.90 0.43 2.34
O6 0.21 0.24 0.09
C7 0.95 -0.17 -1.02
O8 1.88 -1.13 -1.00
C9 0.62 0.53 -2.23
O10 -0.74 1.04 -2.11
C11 -1.74 0.02 -2.58
F12 -2.85 0.93 -2.25
F13 -1.70 -0.87 -1.81
F14 -1.71 -0.02 -3.80
H15 0.49 0.59 3.77
H16 -1.31 0.24 4.27
H17 -1.49 -0.71 1.89
H18 0.80 -1.62 1.08
H19 0.69 -0.17 -3.14
H20 1.21 1.41 -2.49

Relaxed:
atom x y z
C1 -0.38 0.18 3.49
C2 -0.49 -0.35 2.28
C3 0.65 -0.52 1.32
C4 1.91 0.03 1.83
N5 2.89 0.48 2.25
O6 0.28 0.15 0.10
C7 0.96 -0.25 -0.98
O8 1.83 -1.08 -0.99
C9 0.55 0.50 -2.23
O10 -0.75 1.08 -2.17
C11 -1.74 0.25 -2.52
F12 -2.89 0.85 -2.29
F13 -1.71 -0.90 -1.84
F14 -1.69 -0.08 -3.81
H15 0.56 0.56 3.86
H16 -1.25 0.25 4.13
H17 -1.43 -0.72 1.90
H18 0.82 -1.58 1.09
H19 0.66 -0.16 -3.08
H20 1.24 1.34 -2.35

C=CCC[C@H](CC)CO

0.28 eV higher:
atom x y z
C1 0.15 -3.66 1.09
C2 0.74 -2.83 0.25
C3 0.89 -1.35 0.42
C4 0.15 -0.54 -0.63
C5 0.46 0.94 -0.57
C6 0.10 1.57 0.80
C7 -1.35 1.39 1.21
C8 -0.25 1.64 -1.71
O9 0.10 3.00 -1.72
H10 0.02 -4.74 0.87
H11 -0.27 -3.27 2.03
H12 1.12 -3.23 -0.66
H13 0.53 -1.13 1.44
H14 1.95 -1.12 0.41
H15 -0.85 -0.76 -0.55
H16 0.53 -0.92 -1.60
H17 1.54 1.12 -0.71
H18 0.37 2.66 0.77
H19 0.77 1.12 1.60
H20 -1.52 1.90 2.17
H21 -1.59 0.37 1.29
H22 -2.03 1.87 0.45
H23 0.07 1.20 -2.64
H24 -1.33 1.48 -1.63
H25 -0.33 3.45 -2.45

Relaxed:
atom x y z
C1 0.13 -3.67 1.10
C2 0.73 -2.84 0.24
C3 0.90 -1.37 0.45
C4 0.19 -0.56 -0.63
C5 0.48 0.94 -0.56
C6 0.11 1.57 0.79
C7 -1.34 1.40 1.21
C8 -0.23 1.63 -1.71
O9 0.08 3.02 -1.68
H10 0.02 -4.72 0.89
H11 -0.27 -3.30 2.03
H12 1.12 -3.25 -0.69
H13 0.53 -1.11 1.44
H14 1.97 -1.12 0.44
H15 -0.88 -0.74 -0.56
H16 0.50 -0.93 -1.61
H17 1.55 1.09 -0.71
H18 0.35 2.63 0.74
H19 0.76 1.14 1.56
H20 -1.52 1.88 2.17
H21 -1.62 0.35 1.31
H22 -2.02 1.85 0.49
H23 0.10 1.18 -2.65
H24 -1.31 1.48 -1.63
H25 -0.35 3.44 -2.42